Calculated conformers (isolated molecules, atoms numbered as in the SMILES, hydrogens last, ±0.1 kcal/mol)

**C[Si](C)(C)/C=C\C(=O)C[N+](=O)[O-]**

| conformer | shape | energy above the lowest (kcal/mol) |
| --- | --- | --- |
| 1 | C1-Si2-C5-C6 63°; C5-C6-C7-O8 1°; C6-C7-C9-N10 -179°; C7-C9-N10-O11 89° | 0.00 |
| 2 | C1-Si2-C5-C6 175°; C5-C6-C7-O8 7°; C6-C7-C9-N10 25°; C7-C9-N10-O11 74° | 0.22 |

**C[C@@H](c1nnn[nH]1)C1CCSCC1**

| conformer | shape | energy above the lowest (kcal/mol) |
| --- | --- | --- |
| 1 | C1-C2-C3-N4 70°; C1-C2-C8-C9 55°; C2 on C8 equatorial | 0.00 |
| 2 | C1-C2-C3-N4 43°; C1-C2-C8-C9 173°; C2 on C8 equatorial | 0.36 |
| 3 | C1-C2-C3-N4 35°; C1-C2-C8-C9 161° | 4.68 |
| 4 | C1-C2-C3-N4 76°; C1-C2-C8-C9 54° | 4.90 |
| 5 | C1-C2-C3-N4 -153°; C1-C2-C8-C9 175° | 5.29 |

**C=Cc1ccc([C@@H](Br)[C@H](O)NC)c(Cc2nnsn2)c1**

| conformer | shape | energy above the lowest (kcal/mol) |
| --- | --- | --- |
| 1 | C1-C2-C3-C4 174°; C5-C6-C7-Br8 -102°; C6-C7-C9-O10 -67°; C7-C9-O10-H28 -52°; C7-C9-N11-C12 -175° | 0.00 |
| 2 | C1-C2-C3-C4 0°; C5-C6-C7-Br8 -101°; C6-C7-C9-O10 -67°; C7-C9-O10-H28 -52°; C7-C9-N11-C12 -175° | 0.02 |
| 3 | C1-C2-C3-C4 172°; C5-C6-C7-Br8 -40°; C6-C7-C9-O10 81°; C7-C9-O10-H28 -78°; C7-C9-N11-C12 -175°; hydrogen bond O10-H···N16 2.04 Å | 0.54 |
| 4 | C1-C2-C3-C4 -1°; C5-C6-C7-Br8 -42°; C6-C7-C9-O10 -66°; C7-C9-O10-H28 -56°; C7-C9-N11-C12 -177° | 1.36 |
| 5 | C1-C2-C3-C4 -177°; C5-C6-C7-Br8 -66°; C6-C7-C9-O10 179°; C7-C9-O10-H28 -70°; C7-C9-N11-C12 -170° | 2.13 |

**C[C@@H](CCl)CN(C)C**

| conformer | shape | energy above the lowest (kcal/mol) |
| --- | --- | --- |
| 1 | C1-C2-C3-Cl4 61°; C1-C2-C5-N6 179°; C2-C5-N6-C7 -74° | 0.00 |
| 2 | C1-C2-C3-Cl4 -65°; C1-C2-C5-N6 -178°; C2-C5-N6-C7 -68° | 0.15 |
| 3 | C1-C2-C3-Cl4 -66°; C1-C2-C5-N6 56°; C2-C5-N6-C7 -170° | 1.09 |
| 4 | C1-C2-C3-Cl4 -173°; C1-C2-C5-N6 -61°; C2-C5-N6-C7 -128° | 1.68 |